Computed conformers (gas phase, atoms numbered as in the SMILES, hydrogens last, from a machine-learned potential, ±0.1 kcal/mol)

C#C[C@@H](O)[C@@H](O)CC(=O)OC

| conformer | shape | ΔE (kcal/mol) |
| --- | --- | --- |
| 1 | C2-C3-O4-H14 173°; C2-C3-C5-O6 -180°; C3-C5-O6-H16 176°; C3-C5-C7-C8 -175°; C5-C7-C8-O9 16°; hydrogen bond O4-H···O6 2.21 Å; hydrogen bond O6-H···O9 1.98 Å | 0.00 |
| 2 | C2-C3-O4-H14 75°; C2-C3-C5-O6 -68°; C3-C5-O6-H16 -176°; C3-C5-C7-C8 178°; C5-C7-C8-O9 18°; hydrogen bond O4-H···O6 2.21 Å; hydrogen bond O6-H···O9 2.05 Å | 0.79 |
| 3 | C2-C3-O4-H14 -177°; C2-C3-C5-O6 176°; C3-C5-O6-H16 99°; C3-C5-C7-C8 -69°; C5-C7-C8-O9 -51°; hydrogen bond O6-H···O9 1.90 Å | 1.33 |
| 4 | C2-C3-O4-H14 -35°; C2-C3-C5-O6 64°; C3-C5-O6-H16 -179°; C3-C5-C7-C8 -180°; C5-C7-C8-O9 14°; hydrogen bond O6-H···O9 2.06 Å | 2.43 |
| 5 | C2-C3-O4-H14 -45°; C2-C3-C5-O6 -66°; C3-C5-O6-H16 -46°; C3-C5-C7-C8 66°; C5-C7-C8-O9 1°; hydrogen bond O6-H···O4 2.19 Å | 2.55 |

C#C[C@@H](O)[C@@H](O)CC(C)(C)C

| conformer | shape | ΔE (kcal/mol) |
| --- | --- | --- |
| 1 | C2-C3-O4-H14 75°; C2-C3-C5-O6 -65°; C3-C5-O6-H16 70°; C3-C5-C7-C8 175°; C5-C7-C8-C9 75°; hydrogen bond O4-H···O6 2.29 Å | 0.00 |
| 2 | C2-C3-O4-H14 -36°; C2-C3-C5-O6 -65°; C3-C5-O6-H16 -46°; C3-C5-C7-C8 162°; C5-C7-C8-C9 -61°; hydrogen bond O6-H···O4 2.21 Å | 0.73 |
| 3 | C2-C3-O4-H14 -60°; C2-C3-C5-O6 173°; C3-C5-O6-H16 57°; C3-C5-C7-C8 161°; C5-C7-C8-C9 -63° | 1.29 |
| 4 | C2-C3-O4-H14 45°; C2-C3-C5-O6 52°; C3-C5-O6-H16 -55°; C3-C5-C7-C8 166°; C5-C7-C8-C9 67° | 1.47 |
| 5 | C2-C3-O4-H14 -46°; C2-C3-C5-O6 54°; C3-C5-O6-H16 -59°; C3-C5-C7-C8 165°; C5-C7-C8-C9 65° | 1.51 |

C#C[C@@H](O)[C@H](O)CC(C)(C)C

| conformer | shape | ΔE (kcal/mol) |
| --- | --- | --- |
| 1 | C2-C3-O4-H14 -56°; C2-C3-C5-O6 -174°; C3-C5-O6-H16 48°; C3-C5-C7-C8 -163°; C5-C7-C8-C9 -61°; hydrogen bond O6-H···O4 2.14 Å | 0.00 |
| 2 | C2-C3-O4-H14 74°; C2-C3-C5-O6 -63°; C3-C5-O6-H16 64°; C3-C5-C7-C8 -161°; C5-C7-C8-C9 -59° | 0.17 |
| 3 | C2-C3-O4-H14 -51°; C2-C3-C5-O6 66°; C3-C5-O6-H16 -70°; C3-C5-C7-C8 -162°; C5-C7-C8-C9 178° | 1.66 |
| 4 | C2-C3-O4-H14 -34°; C2-C3-C5-O6 -62°; C3-C5-O6-H16 -51°; C3-C5-C7-C8 -175°; C5-C7-C8-C9 168° | 1.68 |

C#C[C@@H](O)[C@@H](O)CC(C)C

| conformer | shape | ΔE (kcal/mol) |
| --- | --- | --- |
| 1 | C2-C3-O4-H13 76°; C2-C3-C5-O6 -64°; C3-C5-O6-H15 69°; C3-C5-C7-C8 178°; C5-C7-C8-C9 -62°; hydrogen bond O4-H···O6 2.30 Å | 0.00 |
| 2 | C2-C3-O4-H13 78°; C2-C3-C5-O6 -68°; C3-C5-O6-H15 73°; C3-C5-C7-C8 56°; C5-C7-C8-C9 57°; hydrogen bond O4-H···O6 2.23 Å | 0.04 |
| 3 | C2-C3-O4-H13 -37°; C2-C3-C5-O6 -63°; C3-C5-O6-H15 -48°; C3-C5-C7-C8 178°; C5-C7-C8-C9 176°; hydrogen bond O6-H···O4 2.25 Å | 0.63 |
| 4 | C2-C3-O4-H13 41°; C2-C3-C5-O6 176°; C3-C5-O6-H15 50°; C3-C5-C7-C8 179°; C5-C7-C8-C9 173° | 1.09 |
| 5 | C2-C3-O4-H13 -39°; C2-C3-C5-O6 -65°; C3-C5-O6-H15 -48°; C3-C5-C7-C8 56°; C5-C7-C8-C9 58°; hydrogen bond O6-H···O4 2.22 Å | 1.17 |

C#C[C@@H](O)[C@@H](O)CC=C

| conformer | shape | ΔE (kcal/mol) |
| --- | --- | --- |
| 1 | C2-C3-O4-H12 173°; C2-C3-C5-O6 179°; C3-C5-O6-H14 162°; C3-C5-C7-C8 -177°; C5-C7-C8-C9 106°; hydrogen bond O4-H···O6 2.24 Å | 0.00 |
| 2 | C2-C3-O4-H12 76°; C2-C3-C5-O6 -66°; C3-C5-O6-H14 74°; C3-C5-C7-C8 176°; C5-C7-C8-C9 122°; hydrogen bond O4-H···O6 2.28 Å | 0.84 |
| 3 | C2-C3-O4-H12 -36°; C2-C3-C5-O6 -64°; C3-C5-O6-H14 -49°; C3-C5-C7-C8 173°; C5-C7-C8-C9 -122°; hydrogen bond O6-H···O4 2.25 Å | 1.10 |
| 4 | C2-C3-O4-H12 76°; C2-C3-C5-O6 -67°; C3-C5-O6-H14 73°; C3-C5-C7-C8 170°; C5-C7-C8-C9 3°; hydrogen bond O4-H···O6 2.26 Å | 1.39 |
| 5 | C2-C3-O4-H12 73°; C2-C3-C5-O6 -63°; C3-C5-O6-H14 83°; C3-C5-C7-C8 -75°; C5-C7-C8-C9 -97° | 1.43 |

C#C[C@@H](O)[C@H](O)CC=C

| conformer | shape | ΔE (kcal/mol) |
| --- | --- | --- |
| 1 | C2-C3-O4-H12 73°; C2-C3-C5-O6 -64°; C3-C5-O6-H14 64°; C3-C5-C7-C8 -69°; C5-C7-C8-C9 114° | 0.00 |
| 2 | C2-C3-O4-H12 -58°; C2-C3-C5-O6 -178°; C3-C5-O6-H14 49°; C3-C5-C7-C8 59°; C5-C7-C8-C9 -120°; hydrogen bond O6-H···O4 2.19 Å | 0.08 |
| 3 | C2-C3-O4-H12 36°; C2-C3-C5-O6 -175°; C3-C5-O6-H14 45°; C3-C5-C7-C8 -179°; C5-C7-C8-C9 122°; hydrogen bond O6-H···O4 2.19 Å | 0.36 |
| 4 | C2-C3-O4-H12 -54°; C2-C3-C5-O6 -177°; C3-C5-O6-H14 51°; C3-C5-C7-C8 -178°; C5-C7-C8-C9 123° | 0.46 |
| 5 | C2-C3-O4-H12 164°; C2-C3-C5-O6 -174°; C3-C5-O6-H14 -86°; C3-C5-C7-C8 63°; C5-C7-C8-C9 100°; hydrogen bond O4-H···O6 2.16 Å | 0.48 |